Enthalpies of isomers (computed, isolated molecules, 298.15 K)

**C12H12N2O2 (±0.011 eV)**

{"isomer": "N/C=C/C=C\\C=C/c1ccc([N+](=O)[O-])cc1", "delta_h_relative_to_the_lowest_isomer_listed_ev": 0.149}
{"isomer": "N/C=C/C=C/C=C/c1ccc([N+](=O)[O-])cc1", "delta_h_relative_to_the_lowest_isomer_listed_ev": 0.000}
{"isomer": "N/C=C/C=C/C=C\\c1ccc([N+](=O)[O-])cc1", "delta_h_relative_to_the_lowest_isomer_listed_ev": 0.085}
{"isomer": "N/C=C/C=C\\C=C\\c1ccc([N+](=O)[O-])cc1", "delta_h_relative_to_the_lowest_isomer_listed_ev": 0.040}

**C7H11BrO2 (±0.009 eV)**

{"isomer": "CC(C)/C(O)=C/C(=O)CBr", "delta_h_relative_to_the_lowest_isomer_listed_ev": 0.000}
{"isomer": "CC(C)/C(O)=C\\C(=O)CBr", "delta_h_relative_to_the_lowest_isomer_listed_ev": 0.436}

**C4H8O3S2 (±0.008 eV)**

{"isomer": "CS[C@H]1O[C@H]1S(C)(=O)=O", "delta_h_relative_to_the_lowest_isomer_listed_ev": 0.136}
{"isomer": "CS[C@H]1O[C@@H]1S(C)(=O)=O", "delta_h_relative_to_the_lowest_isomer_listed_ev": 0.000}

**C10H10F3NO2 (±0.03 eV)**

{"isomer": "C=COCc1cc(OC(F)(F)F)ccc1N", "delta_h_relative_to_the_lowest_isomer_listed_ev": 1.602}
{"isomer": "O=C(C[C@H](O)c1ccncc1)CC(F)(F)F", "delta_h_relative_to_the_lowest_isomer_listed_ev": 0.916}
{"isomer": "O=C(N[C@H](CO)C(F)(F)F)c1ccccc1", "delta_h_relative_to_the_lowest_isomer_listed_ev": 0.309}
{"isomer": "O=C(NCCO)c1cccc(C(F)(F)F)c1", "delta_h_relative_to_the_lowest_isomer_listed_ev": 0.359}
{"isomer": "C=C[C@H](N/C=C\\OC(F)(F)F)c1ccco1", "delta_h_relative_to_the_lowest_isomer_listed_ev": 2.903}
{"isomer": "CC(=O)ONCc1ccc(C(F)(F)F)cc1", "delta_h_relative_to_the_lowest_isomer_listed_ev": 1.787}
{"isomer": "CCc1cc(C(F)(F)F)cc(OC(C)=O)n1", "delta_h_relative_to_the_lowest_isomer_listed_ev": 0.301}
{"isomer": "O=C(NCC(F)(F)F)c1cccc(CO)c1", "delta_h_relative_to_the_lowest_isomer_listed_ev": 0.367}
{"isomer": "O=N[C@H](CO)Cc1ccc(C(F)(F)F)cc1", "delta_h_relative_to_the_lowest_isomer_listed_ev": 3.002}
{"isomer": "NCc1cccc(C(=O)OCC(F)(F)F)c1", "delta_h_relative_to_the_lowest_isomer_listed_ev": 0.495}
{"isomer": "N[C@H](Cc1ccc(C(F)(F)F)cc1)C(=O)O", "delta_h_relative_to_the_lowest_isomer_listed_ev": 0.000}
{"isomer": "Nc1ccc([C@H](C=O)COC(F)(F)F)cc1", "delta_h_relative_to_the_lowest_isomer_listed_ev": 0.902}

**C16H18 (±0.03 eV)**

{"isomer": "CC(C)c1cccc2ccc(C3CC3)cc12", "delta_h_relative_to_the_lowest_isomer_listed_ev": 0.764}
{"isomer": "CC(C)c1ccc2cccc(C3CC3)c2c1", "delta_h_relative_to_the_lowest_isomer_listed_ev": 0.729}
{"isomer": "CC(C)(C)c1cccc(-c2ccccc2)c1", "delta_h_relative_to_the_lowest_isomer_listed_ev": 0.000}

**C7H13FOS (±0.009 eV)**

{"isomer": "O[C@H]1CC[C@H](F)C[C@H](S)C1", "delta_h_relative_to_the_lowest_isomer_listed_ev": 0.001}
{"isomer": "O[C@H]1CC[C@@H](F)C[C@@H](S)C1", "delta_h_relative_to_the_lowest_isomer_listed_ev": 0.031}
{"isomer": "O[C@H]1CC[C@@H](F)C[C@H](S)C1", "delta_h_relative_to_the_lowest_isomer_listed_ev": 0.003}
{"isomer": "O[C@H]1CC[C@H](F)C[C@@H](S)C1", "delta_h_relative_to_the_lowest_isomer_listed_ev": 0.000}

**C11H19N4O2P (±0.012 eV)**

{"isomer": "CN1CN[C@H](P(C)C)[C@@H](O)[C@H]1/C=N\\c1ccno1", "delta_h_relative_to_the_lowest_isomer_listed_ev": 0.350}
{"isomer": "CN1CN[C@H](P(C)C)[C@H](O)[C@@H]1/C=N\\c1ccno1", "delta_h_relative_to_the_lowest_isomer_listed_ev": 0.202}
{"isomer": "CN1CN[C@H](P(C)C)[C@H](O)[C@H]1/C=N\\c1ccno1", "delta_h_relative_to_the_lowest_isomer_listed_ev": 0.230}
{"isomer": "CN1CN[C@H](P(C)C)[C@H](O)[C@@H]1/C=N/c1ccno1", "delta_h_relative_to_the_lowest_isomer_listed_ev": 0.000}

**C11H19F2NO2 (±0.03 eV)**

{"isomer": "CO[C@H]1[C@H]2CC[C@H](C(F)F)[C@H]2[C@@H]1N(C)CO", "delta_h_relative_to_the_lowest_isomer_listed_ev": 2.173}
{"isomer": "O[C@H]1CCCC[C@H]2CCOC[C@]2(C(F)F)N1", "delta_h_relative_to_the_lowest_isomer_listed_ev": 1.261}
{"isomer": "CN[C@H](OC)O[C@H]1C[C@@H]2C[C@@H]2[C@@H](C(F)F)C1", "delta_h_relative_to_the_lowest_isomer_listed_ev": 2.185}
{"isomer": "CC(=O)N[C@H]1CCCC[C@H]1[C@H](CO)C(F)F", "delta_h_relative_to_the_lowest_isomer_listed_ev": 0.000}